**Calculated electron affinities of radicals (isolated molecules, 298.15 K, ±2 kJ/mol)**

radical                   anion                      electron affinity (kJ/mol)
[NH]C(=O)N1CCC(Br)C1      [NH-]C(=O)N1CCC(Br)C1      272
[NH]C(=O)N1CCC(C(=O)O)C1  [NH-]C(=O)N1CCC(C(=O)O)C1  267
NC(=O)N1CC[C](C(=O)O)C1   NC(=O)N1CC[C-](C(=O)O)C1   198
NC(=O)N1CCC(C([O])=O)C1   NC(=O)N1CCC(C(=O)[O-])C1   371
[NH]C(=O)N1CCC(C2CC2)C1   [NH-]C(=O)N1CCC(C2CC2)C1   246
[NH]C(=O)N1CCC(CO)C1      [NH-]C(=O)N1CCC(CO)C1      248
NC(=O)N1CCC(C[O])C1       NC(=O)N1CCC(C[O-])C1       230